**Geometry (computed, gas phase, Å, at the energy minimum)**

FC[C@H]1C[N@@]1Oc1ccccc1, C9H10FNO:

22
FC[C@H]1C[N@@]1Oc1ccccc1
N -1.56 -0.81 -0.50
H -3.60 -1.02 -1.17
H 4.30 -0.62 0.74
H -2.77 0.55 -1.65
C 3.29 -0.51 0.37
H 1.52 1.04 -2.09
C 1.74 0.43 -1.22
C 3.03 0.29 -0.75
H -1.47 1.87 0.06
C -2.41 -0.02 0.43
C 2.24 -1.15 1.01
C -2.84 -0.28 -0.95
H -2.89 1.93 1.13
O -0.55 0.01 -1.10
C 0.93 -1.01 0.55
C -2.01 1.36 0.85
H 0.11 -1.51 1.05
H -2.80 -0.64 1.23
H 2.42 -1.77 1.87
F -1.19 1.28 1.97
H 3.84 0.79 -1.25
C 0.69 -0.22 -0.57

Rotational constants (GHz): 1.789, 0.615, 0.551

CC(=O)O/C(=C/c1ccc(N)cc1)C1CC1, C13H15NO2:

31
CC(=O)O/C(=C/c1ccc(N)cc1)C1CC1
C 2.60 -0.53 -0.33
C 3.64 0.32 -0.66
H 4.45 3.48 -0.51
H -3.61 0.61 -1.40
C -1.40 0.88 -1.53
O -1.81 -1.94 0.71
H -2.94 -3.85 1.93
N 4.49 2.57 -0.95
C -3.56 -2.96 1.89
C -2.67 0.09 -1.37
C 0.30 -1.01 0.44
H -2.15 1.03 0.55
H -4.23 -3.06 1.05
C 1.36 -0.05 0.10
C 1.21 1.34 0.22
H 2.11 3.27 -0.01
H -1.48 1.95 -1.67
O -2.79 -0.72 2.33
H 2.75 -1.60 -0.41
H -2.68 -0.91 -1.78
H 0.63 -1.98 0.78
C 3.47 1.70 -0.56
H -4.13 -2.86 2.81
C 2.25 2.20 -0.11
H 4.58 -0.08 -1.00
C -2.71 -1.74 1.70
H -0.58 0.42 -2.05
C -1.77 0.33 -0.18
H 5.42 2.18 -0.89
H 0.28 1.75 0.58
C -1.02 -0.83 0.35

Rotational constants (GHz): 1.271, 0.250, 0.232

CC(=O)O/C(=C\c1ccc(N)cc1)C1CC1, C13H15NO2:

31
CC(=O)O/C(=C\c1ccc(N)cc1)C1CC1
C -0.02 -2.92 -0.81
H 3.56 2.92 0.16
C -1.61 0.31 -0.21
C -4.06 -0.49 -0.14
H -1.14 2.30 -0.04
C 0.65 1.18 0.49
C 3.38 1.05 1.22
N 4.72 1.02 1.63
H -3.06 -1.26 -1.96
C 2.89 2.12 0.47
H 5.06 0.10 1.82
H 0.71 -2.88 -0.00
C -0.75 1.30 0.08
H -0.87 -3.52 -0.47
O -1.21 -1.03 -0.10
C 1.15 0.12 1.25
H -5.02 -0.09 0.14
O -0.22 -0.92 -2.13
H -4.35 -0.02 -2.29
H 1.19 3.02 -0.47
H 0.48 -0.66 1.59
H -3.31 1.53 -0.66
C 2.49 0.06 1.61
H -3.71 -1.32 0.45
C -0.47 -1.53 -1.13
C -3.66 -0.45 -1.58
H 5.35 1.52 1.02
C -3.01 0.50 -0.60
C 1.55 2.18 0.12
H 0.43 -3.37 -1.69
H 2.84 -0.77 2.22

Rotational constants (GHz): 1.118, 0.296, 0.264